# Bond dissociation enthalpy by substituent, calculated (isolated molecules, 298.15 K, machine-learned potential, ±0.02 eV)

substituent,molecule,product,bond dissociation enthalpy (eV)
bromo,BrC1CCNC1,BrC1[CH]CNC1 + [H],4.096
H,pyrrolidine (C1CCNC1),[CH]1CCNC1 + [H],4.218
acetamido,CC(=O)NC1CCNC1,CC(=O)NC1[CH]CNC1 + [H],4.272
cyano,N#CC1CCNC1,N#CC1[CH]CNC1 + [H],4.276
acetoxy,CC(=O)OC1CCNC1,CC(=O)OC1[CH]CNC1 + [H],4.289

substituent,molecule,product,bond dissociation enthalpy (eV)
amino,NC1CN1C=O,NC1[CH]N1C=O + [H],4.543
propargyl,C#CCC1CN1C=O,C#CCC1[CH]N1C=O + [H],4.584
4-nitrophenyl,O=CN1CC1c1ccc([N+](=O)[O-])cc1,O=CN1[CH]C1c1ccc([N+](=O)[O-])cc1 + [H],4.618
ethynyl,C#CC1CN1C=O,C#CC1[CH]N1C=O + [H],4.649
isopropenyl,C=C(C)C1CN1C=O,C=C(C)C1[CH]N1C=O + [H],4.690

substituent,molecule,product,bond dissociation enthalpy (eV)
cyclopropyl,CSCC(=O)SCC1CC1,[CH2]SC + O=[C]SCC1CC1,3.232
methoxymethyl,COCCSC(=O)CSC,COCCS[C]=O + [CH2]SC,3.248
4-chlorophenyl,CSCC(=O)SCc1ccc(Cl)cc1,[CH2]SC + O=[C]SCc1ccc(Cl)cc1,3.282
carboxymethyl,CSCC(=O)SCCC(=O)O,[CH2]SC + O=[C]SCCC(=O)O,3.296
4-cyanophenyl,CSCC(=O)SCc1ccc(C#N)cc1,[CH2]SC + N#Cc1ccc(CS[C]=O)cc1,3.299